Interaction energies of C[N+](C)(C)C and CF, C···F, computed (gas phase, molecules kept rigid in the shapes that they have in contact, zero with the same shapes far apart, ±0.004 eV)

distance (Å): interaction energy (eV)
- 2.87: -0.324
- 3.07: -0.400
- 3.27: -0.418
- 3.47: -0.407
- 3.67: -0.382
- 3.97: -0.336
- 4.27: -0.292
- 4.77: -0.232
- 5.27: -0.188
- 6.27: -0.130
- 7.27: -0.096
- 9.27: -0.059